Bond lengths and angles (calculated, isolated molecules, atoms numbered as in the SMILES, hydrogens last):

**CC(C)/C(=N/O)c1cncc(S(N)(=O)=O)c1**

bond	length (Å)
C1-C2	1.521
C2-C3	1.530
C2-C4	1.510
C4=N5	1.280
N5-O6	1.404
C4-C7	1.484
C7:C8	1.395
C8:N9	1.335
N9:C10	1.331
C10:C11	1.392
C11-S12	1.761
S12-N13	1.640
S12=O14	1.426
S12=O15	1.427
C11:C16	1.385
C16:C7	1.393

angle	value (degrees)
C1-C2-C3	111.0
C1-C2-C4	113.1
C3-C2-C4	109.7
C2-C4-N5	117.5
C2-C4-C7	118.1
N5-C4-C7	124.3
C4-N5-O6	112.5
C4-C7-C8	120.4
C4-C7-C16	121.9
C8-C7-C16	117.7
C7-C8-N9	124.5
C8-N9-C10	117.3
N9-C10-C11	122.5
C10-C11-S12	119.9

**CC(C)/C(=N\O)c1cncc(S(N)(=O)=O)c1**

bond	length (Å)
C1-C2	1.531
C2-C3	1.526
C2-C4	1.511
C4=N5	1.284
N5-O6	1.401
C4-C7	1.481
C7:C8	1.398
C8:N9	1.334
N9:C10	1.333
C10:C11	1.391
C11-S12	1.760
S12-N13	1.640
S12=O14	1.426
S12=O15	1.428
C11:C16	1.386
C16:C7	1.391

angle	value (degrees)
C1-C2-C3	111.8
C1-C2-C4	110.9
C3-C2-C4	113.2
C2-C4-N5	124.0
C2-C4-C7	122.5
N5-C4-C7	113.5
C4-N5-O6	112.0
C4-C7-C8	120.2
C4-C7-C16	122.3
C8-C7-C16	117.5
C7-C8-N9	124.4
C8-N9-C10	117.5
N9-C10-C11	122.4
C10-C11-S12	120.2